Electron affinities of radicals, calculated (isolated molecules, 298.15 K, ±0.4 kcal/mol)

radical: anion | electron affinity (kcal/mol)
CN(C)C(C)([NH])O: CN(C)C(C)([NH-])O | 35.7
CN(C)C(C)(N)[O]: CN(C)C(C)(N)[O-] | 53.0